Computed conformers (isolated molecules, atoms numbered as in the SMILES, hydrogens last, ±0.4 kJ/mol):

**O=Cc1cccc(C(=O)OC[N+](=O)[O-])c1**

conformer: shape | ΔE (kJ/mol)
- 1: O1-C2-C3-C4 1°; C6-C7-C8-O9 177°; C7-C8-O10-C11 176°; C8-O10-C11-N12 -79°; O10-C11-N12-O13 -177° | 0.00
- 2: O1-C2-C3-C4 179°; C6-C7-C8-O9 -2°; C7-C8-O10-C11 -176°; C8-O10-C11-N12 79°; O10-C11-N12-O13 176° | 0.74

**BrC/C=C/c1cccc(Br)c1**

- 1: Br1-C2-C3-C4 -115°; C3-C4-C5-C6 -12° | 0.00
- 2: Br1-C2-C3-C4 -114°; C3-C4-C5-C6 -172° | 0.09
- 3: Br1-C2-C3-C4 -115°; C3-C4-C5-C6 4° | 0.17
- 4: Br1-C2-C3-C4 -1°; C3-C4-C5-C6 -164° | 5.70
- 5: Br1-C2-C3-C4 0°; C3-C4-C5-C6 16° | 6.30

**BrC/C=C\c1cccc(Br)c1**

- 1: Br1-C2-C3-C4 -105°; C3-C4-C5-C6 41° | 0.00
- 2: Br1-C2-C3-C4 -105°; C3-C4-C5-C6 -141° | 0.31

**Brc1cccc(/C=C\Cc2ccccc2)c1**

- 1: C5-C6-C7-C8 39°; C7-C8-C9-C10 -106°; C8-C9-C10-C11 -161° | 0.00
- 2: C5-C6-C7-C8 -134°; C7-C8-C9-C10 -112°; C8-C9-C10-C11 -61° | 1.40
- 3: C5-C6-C7-C8 -139°; C7-C8-C9-C10 131°; C8-C9-C10-C11 107° | 1.72
- 4: C5-C6-C7-C8 -47°; C7-C8-C9-C10 -121°; C8-C9-C10-C11 -107° | 2.37